Proton affinities (computed, isolated molecules, 298.15 K, ±2 kJ/mol):

CC(C)(C)C(CC(N)=O)=NO

{"ion_formed": "CC(C)(C)C(CC(N)=O)=[NH+]O", "atom": "N", "proton_affinity_kj_per_mol": 927.4}
{"ion_formed": "CC(C)(C)C(CC(N)=[OH+])=NO", "atom": "O", "proton_affinity_kj_per_mol": 907.3}

C[Si](C)(C)C1CCC(N)C1=O

{"ion_formed": "C[Si](C)(C)C1CCC([NH3+])C1=O", "atom": "N", "proton_affinity_kj_per_mol": 934.1}
{"ion_formed": "C[Si](C)(C)C1CCC(N)C1=[OH+]", "atom": "O", "proton_affinity_kj_per_mol": 908.6}

CC(=O)Nc1cocc1NC(C)=O

{"ion_formed": "CC(=O)Nc1cocc1NC(C)=[OH+]", "atom": "O", "proton_affinity_kj_per_mol": 928.3}